## Computed tautomers (gas phase, 298.15 K, machine-learned potential, ±0.02 eV)

{"tautomer_a": "CCC(=O)CC(=O)C[N+](=O)[O-]", "tautomer_b": "CCC(O)=CC(=O)C[N+](=O)[O-]", "delta_h_a_to_b_ev": -0.121, "delta_g_a_to_b_ev": -0.093, "b_at_equilibrium": 97}
{"tautomer_a": "CCC(=O)C=C(O)C=[N+]([O-])O", "tautomer_b": "CCC(O)=CC(=O)C[N+](=O)[O-]", "delta_h_a_to_b_ev": -0.319, "delta_g_a_to_b_ev": -0.322, "b_at_equilibrium": ">99"}
{"tautomer_a": "CC=C(O)C=C(O)C[N+](=O)[O-]", "tautomer_b": "CCC(O)=CC(=O)C[N+](=O)[O-]", "delta_h_a_to_b_ev": -0.687, "delta_g_a_to_b_ev": -0.679, "b_at_equilibrium": ">99"}
{"tautomer_a": "CC=C(O)C=C(O)C=[N+]([O-])O", "tautomer_b": "CCC(O)=CC(=O)C[N+](=O)[O-]", "delta_h_a_to_b_ev": -0.879, "delta_g_a_to_b_ev": -0.869, "b_at_equilibrium": ">99"}
{"tautomer_a": "CCC=C(O)C=C(O)F", "tautomer_b": "CCCC(=O)C=C(O)F", "delta_h_a_to_b_ev": -0.859, "delta_g_a_to_b_ev": -0.822, "b_at_equilibrium": ">99"}
{"tautomer_a": "CCCC(=O)CC(=O)F", "tautomer_b": "CCCC(=O)C=C(O)F", "delta_h_a_to_b_ev": 0.242, "delta_g_a_to_b_ev": 0.301, "b_at_equilibrium": "<1"}
{"tautomer_a": "CCC=C(O)CC(=O)F", "tautomer_b": "CCCC(=O)C=C(O)F", "delta_h_a_to_b_ev": -0.143, "delta_g_a_to_b_ev": -0.093, "b_at_equilibrium": 97}
{"tautomer_a": "CCCC(O)=CC(=O)F", "tautomer_b": "CCCC(=O)C=C(O)F", "delta_h_a_to_b_ev": 0.379, "delta_g_a_to_b_ev": 0.390, "b_at_equilibrium": "<1"}
{"tautomer_a": "CN(C)C(=O)C=C(O)Cc1ccc(Cl)cc1", "tautomer_b": "CN(C)C(O)=CC(=O)Cc1ccc(Cl)cc1", "delta_h_a_to_b_ev": 0.152, "delta_g_a_to_b_ev": 0.160, "b_at_equilibrium": "<1"}
{"tautomer_a": "CN(C)C(=O)CC(=O)Cc1ccc(Cl)cc1", "tautomer_b": "CN(C)C(O)=CC(=O)Cc1ccc(Cl)cc1", "delta_h_a_to_b_ev": 0.144, "delta_g_a_to_b_ev": 0.136, "b_at_equilibrium": "<1"}
{"tautomer_a": "CN(C)C(O)=CC(O)=Cc1ccc(Cl)cc1", "tautomer_b": "CN(C)C(O)=CC(=O)Cc1ccc(Cl)cc1", "delta_h_a_to_b_ev": -0.934, "delta_g_a_to_b_ev": -0.961, "b_at_equilibrium": ">99"}
{"tautomer_a": "CN(C)C(=O)CC(O)=Cc1ccc(Cl)cc1", "tautomer_b": "CN(C)C(O)=CC(=O)Cc1ccc(Cl)cc1", "delta_h_a_to_b_ev": -0.164, "delta_g_a_to_b_ev": -0.151, "b_at_equilibrium": ">99"}
{"tautomer_a": "CN(C)CC(=O)CC(=O)Br", "tautomer_b": "CN(C)CC(=O)C=C(O)Br", "delta_h_a_to_b_ev": 0.273, "delta_g_a_to_b_ev": 0.301, "b_at_equilibrium": "<1"}
{"tautomer_a": "CN(C)C=C(O)C=C(O)Br", "tautomer_b": "CN(C)CC(=O)C=C(O)Br", "delta_h_a_to_b_ev": -0.530, "delta_g_a_to_b_ev": -0.511, "b_at_equilibrium": ">99"}
{"tautomer_a": "CN(C)CC(O)=CC(=O)Br", "tautomer_b": "CN(C)CC(=O)C=C(O)Br", "delta_h_a_to_b_ev": 0.303, "delta_g_a_to_b_ev": 0.311, "b_at_equilibrium": "<1"}
{"tautomer_a": "CN(C)C=C(O)CC(=O)Br", "tautomer_b": "CN(C)CC(=O)C=C(O)Br", "delta_h_a_to_b_ev": -0.007, "delta_g_a_to_b_ev": 0.033, "b_at_equilibrium": 22}
{"tautomer_a": "CN(C)CC(=O)CC=O", "tautomer_b": "CN(C)CC(=O)C=CO", "delta_h_a_to_b_ev": -0.154, "delta_g_a_to_b_ev": -0.120, "b_at_equilibrium": ">99"}
{"tautomer_a": "CN(C)C=C(O)CC=O", "tautomer_b": "CN(C)CC(=O)C=CO", "delta_h_a_to_b_ev": -0.424, "delta_g_a_to_b_ev": -0.361, "b_at_equilibrium": ">99"}
{"tautomer_a": "CN(C)C=C(O)C=CO", "tautomer_b": "CN(C)CC(=O)C=CO", "delta_h_a_to_b_ev": -0.621, "delta_g_a_to_b_ev": -0.591, "b_at_equilibrium": ">99"}
{"tautomer_a": "CN(C)CC(O)=CC=O", "tautomer_b": "CN(C)CC(=O)C=CO", "delta_h_a_to_b_ev": -0.026, "delta_g_a_to_b_ev": -0.033, "b_at_equilibrium": 79}
{"tautomer_a": "COC(O)C(=O)CC(=O)C=CC#N", "tautomer_b": "COC(=O)C(O)=CC(=O)CCC#N", "delta_h_a_to_b_ev": -1.208, "delta_g_a_to_b_ev": -1.193, "b_at_equilibrium": ">99"}
{"tautomer_a": "COC(O)=C(O)CC(=O)C=CC#N", "tautomer_b": "COC(=O)C(O)=CC(=O)CCC#N", "delta_h_a_to_b_ev": -1.603, "delta_g_a_to_b_ev": -1.594, "b_at_equilibrium": ">99"}
{"tautomer_a": "COC(O)=C(O)C=C(O)C=CC#N", "tautomer_b": "COC(=O)C(O)=CC(=O)CCC#N", "delta_h_a_to_b_ev": -1.573, "delta_g_a_to_b_ev": -1.560, "b_at_equilibrium": ">99"}
{"tautomer_a": "COC(O)C(O)=CC(=O)C=CC#N", "tautomer_b": "COC(=O)C(O)=CC(=O)CCC#N", "delta_h_a_to_b_ev": -1.129, "delta_g_a_to_b_ev": -1.127, "b_at_equilibrium": ">99"}
{"tautomer_a": "COC(=O)C(=O)CC(=O)CP(C)C", "tautomer_b": "COC(=O)C(O)=CC(=O)CP(C)C", "delta_h_a_to_b_ev": -0.204, "delta_g_a_to_b_ev": -0.184, "b_at_equilibrium": ">99"}
{"tautomer_a": "COC(=O)C(=O)C=C(O)CP(C)C", "tautomer_b": "COC(=O)C(O)=CC(=O)CP(C)C", "delta_h_a_to_b_ev": -0.015, "delta_g_a_to_b_ev": -0.031, "b_at_equilibrium": 77}
{"tautomer_a": "COC(=O)C(=O)CC(O)=CP(C)C", "tautomer_b": "COC(=O)C(O)=CC(=O)CP(C)C", "delta_h_a_to_b_ev": -0.533, "delta_g_a_to_b_ev": -0.493, "b_at_equilibrium": ">99"}
{"tautomer_a": "COC(=O)C(O)=CC(O)=CP(C)C", "tautomer_b": "COC(=O)C(O)=CC(=O)CP(C)C", "delta_h_a_to_b_ev": -0.434, "delta_g_a_to_b_ev": -0.428, "b_at_equilibrium": ">99"}
{"tautomer_a": "COC(=O)C(O)CC(=O)C=S", "tautomer_b": "COC(=O)C(O)=CC(=O)CS", "delta_h_a_to_b_ev": -0.558, "delta_g_a_to_b_ev": -0.555, "b_at_equilibrium": ">99"}
{"tautomer_a": "COC(=O)C(=O)CC(O)C=S", "tautomer_b": "COC(=O)C(O)=CC(=O)CS", "delta_h_a_to_b_ev": -0.723, "delta_g_a_to_b_ev": -0.708, "b_at_equilibrium": ">99"}
{"tautomer_a": "COC(O)C(O)=CC(=O)C=S", "tautomer_b": "COC(=O)C(O)=CC(=O)CS", "delta_h_a_to_b_ev": -1.184, "delta_g_a_to_b_ev": -1.189, "b_at_equilibrium": ">99"}
{"tautomer_a": "COC(=O)C(=O)CC(O)=CS", "tautomer_b": "COC(=O)C(O)=CC(=O)CS", "delta_h_a_to_b_ev": -0.463, "delta_g_a_to_b_ev": -0.436, "b_at_equilibrium": ">99"}